## Calculated geometry and vibrations (gas phase, Å, at the energy minimum)

### CC(=O)N[C@]1(O)C[C@H]2COCC[C@@H]21, C9H15NO3

Vibrational wavenumbers, cm⁻¹: 48, 71, 83, 102, 158, 212, 248, 268, 294, 340, 365, 381, 420, 446, 463, 512, 535, 566, 578, 619, 646, 714, 811, 837, 859, 892, 925, 962, 987, 996, 1005, 1023, 1041, 1062, 1074, 1111, 1122, 1148, 1176, 1196, 1219, 1228, 1253, 1270, 1279, 1287, 1299, 1314, 1341, 1362, 1390, 1398, 1406, 1426, 1433, 1479, 1487, 1492, 1495, 1503, 1512, 1535, 1729, 2985, 2991, 3015, 3047, 3052, 3057, 3068, 3104, 3104, 3113, 3137, 3137, 3158, 3635, 3729
Zero-point energy: 633 kJ/mol
Entropy at 298.15 K (vibrations below 60 cm^-1 counted as 60): 457.2 J/(mol K)
Rotational constants (GHz): 1.379, 0.557, 0.493

28
CC(=O)N[C@]1(O)C[C@H]2COCC[C@@H]21
H 0.7587 -1.6676 0.7755
H -2.7138 -1.4591 2.0032
H 0.3518 1.3169 1.2563
O -1.2034 -0.4099 2.8284
C 0.7692 0.3384 1.5005
H 0.7246 -1.0891 3.1148
C 0.6508 2.7368 -2.4700
H -1.6534 0.1189 0.4024
C 0.2305 -0.7425 -1.0363
H -0.8779 0.7025 -2.1411
C 0.9789 1.4558 -1.7501
O 1.2289 -1.4177 -1.7330
O 2.0999 1.2157 -1.3218
C -1.1982 -0.8657 0.5322
H -0.8433 -2.5960 -0.7933
H 1.8525 0.4345 1.5767
H 1.1298 3.5595 -1.9469
H -1.1806 -2.3582 2.0919
C 0.2015 -0.1649 2.8379
C -1.0857 -1.5372 -0.8533
H 0.3553 0.5643 3.6300
C -1.6355 -1.3835 1.8766
H 1.0689 2.6880 -3.4743
H 2.0072 -0.8464 -1.6857
H -1.8794 -1.3769 -1.5818
C 0.3184 -0.7000 0.5087
N -0.0362 0.5655 -1.6095
H -0.4195 2.9178 -2.5381

### CC(=O)N[C@]1(O)CC[C@H](Cl)[C@H]1Sc1cccc(C)n1, C13H17ClN2O2S

Vibrational wavenumbers, cm⁻¹: 25, 33, 36, 42, 69, 77, 86, 99, 122, 149, 156, 186, 204, 218, 253, 256, 312, 350, 365, 379, 424, 432, 458, 473, 522, 542, 551, 574, 589, 616, 640, 692, 703, 717, 744, 772, 791, 829, 842, 885, 895, 900, 957, 964, 997, 1006, 1008, 1024, 1028, 1040, 1062, 1063, 1083, 1104, 1111, 1128, 1172, 1179, 1188, 1197, 1219, 1236, 1260, 1293, 1296, 1303, 1320, 1329, 1341, 1352, 1405, 1414, 1432, 1438, 1474, 1480, 1486, 1489, 1496, 1500, 1505, 1587, 1612, 1634, 1711, 3046, 3059, 3062, 3086, 3088, 3115, 3122, 3130, 3141, 3145, 3145, 3149, 3191, 3206, 3213, 3445, 3668
Zero-point energy: 759 kJ/mol
Entropy at 298.15 K (vibrations below 60 cm^-1 counted as 60): 602.2 J/(mol K)
Rotational constants (GHz): 0.361, 0.278, 0.188

36
CC(=O)N[C@]1(O)CC[C@H](Cl)[C@H]1Sc1cccc(C)n1
H -3.9745 1.0561 -0.2599
H 2.7283 4.1228 -2.1157
H -2.1068 -2.4368 -1.1664
C 1.3528 1.1638 -1.2633
H 2.5076 1.7907 -2.9712
H -0.2492 -2.3121 1.8566
C 0.9458 2.7181 0.3882
C 0.3265 2.9842 1.7266
H 1.4464 -3.2063 -1.5356
C 0.6373 -3.7039 0.4330
S 1.1783 -0.4579 -1.9269
C 2.0623 2.0920 -2.0344
Cl 3.2030 -2.7557 -0.0790
C -3.3457 0.7673 0.5795
H -3.9875 0.6366 1.4475
H -0.7470 2.7994 1.6936
C 1.4729 -2.8222 -0.5206
H 1.7218 4.6934 0.0983
C 0.8376 -1.4329 -0.4533
H 1.2368 -0.8875 0.4022
H -1.4501 -3.3383 1.0623
O -1.1615 -2.3241 -1.3512
H 0.2569 -4.5616 -0.1161
C 2.1868 3.3783 -1.5495
C -0.6315 -1.7540 -0.1821
H 0.7509 2.3156 2.4745
H 0.4911 4.0119 2.0401
N -1.3506 -0.5624 0.2097
H -2.6206 1.5536 0.7755
H 1.2487 -4.0706 1.2528
O -3.3672 -1.5628 0.0474
C -0.5111 -2.8086 0.9217
H -0.8135 0.2978 0.2653
C -2.6983 -0.5534 0.2580
N 0.7957 1.4698 -0.0933
C 1.6279 3.6998 -0.3142